**Computed reaction enthalpies from bond strengths (isolated molecules, 298.15 K, bond dissociation enthalpies in kcal/mol, ±0.6 kcal/mol)**

Cc1ccc(C(C)CC=O)cc1 + C -> Cc1ccc(C)cc1 + CCCC=O: ΔH 3.7 kcal/mol
  broken: C-C in Cc1ccc(C(C)CC=O)cc1 101.0, C-H in C 104.7
  formed: C-C in Cc1ccc(C)cc1 103.2, C-H in CCCC=O 98.8